# Reaction thermochemistry (calculated, isolated molecules, 298.15 K, machine-learned potential, ±3 kJ/mol)

reaction	type	reaction enthalpy (kJ/mol)	Gibbs energy of reaction (kJ/mol)	log10 K
NC(=O)O + NCNC(=O)O -> NCNC(=O)NC(=O)O + water, O	reverse of the hydrolysis of the C(=O)-N bond	-4	4	-0.7
NCN + O=C(O)NC(=O)O -> NCNC(=O)NC(=O)O + water, O	reverse of the hydrolysis of the C(=O)-N bond	-40	-37	6.5
CNC(=O)NC(=O)NCN + water, O -> NCNC(=O)NC(=O)O + methylamine, CN	reverse of the condensation of the acid with methylamine	23	22	-3.8
NC(Cl)NC(=O)NC(=O)O + hydrogen chloride, Cl -> NCNC(=O)NC(=O)O + chlorine, ClCl	reverse of the chlorination of a saturated carbon	129	126	-22.1